Effects of one substituent (computed, isolated molecules, 298.15 K, from a machine-learned potential, ±0.5 kcal/mol):

**Bond dissociation enthalpy**

substituent: molecule, product, bond dissociation enthalpy (kcal/mol)
- methylthio: CSc1cccc(NCOC(C)=O)c1, CSc1cccc(N[CH]OC(C)=O)c1 + [H], 97.5
- vinyl: C=Cc1cccc(NCOC(C)=O)c1, C=Cc1cccc(N[CH]OC(C)=O)c1 + [H], 97.7
- methoxy: COc1cccc(NCOC(C)=O)c1, COc1cccc(N[CH]OC(C)=O)c1 + [H], 97.5
- amino: CC(=O)OCNc1cccc(N)c1, CC(=O)O[CH]Nc1cccc(N)c1 + [H], 97.2
- phenyl: CC(=O)OCNc1cccc(-c2ccccc2)c1, CC(=O)O[CH]Nc1cccc(-c2ccccc2)c1 + [H], 97.7
- acetyl: CC(=O)OCNc1cccc(C(C)=O)c1, CC(=O)O[CH]Nc1cccc(C(C)=O)c1 + [H], 97.1
- nitro: CC(=O)OCNc1cccc([N+](=O)[O-])c1, CC(=O)O[CH]Nc1cccc([N+](=O)[O-])c1 + [H], 98.0
- methyl: CC(=O)OCNc1cccc(C)c1, CC(=O)O[CH]Nc1cccc(C)c1 + [H], 97.3
- methoxycarbonyl: COC(=O)c1cccc(NCOC(C)=O)c1, COC(=O)c1cccc(N[CH]OC(C)=O)c1 + [H], 97.7
- isopropyl: CC(=O)OCNc1cccc(C(C)C)c1, CC(=O)O[CH]Nc1cccc(C(C)C)c1 + [H], 97.5
- formyl: CC(=O)OCNc1cccc(C=O)c1, CC(=O)O[CH]Nc1cccc(C=O)c1 + [H], 97.6
- bromo: CC(=O)OCNc1cccc(Br)c1, CC(=O)O[CH]Nc1cccc(Br)c1 + [H], 97.7
- ethynyl: C#Cc1cccc(NCOC(C)=O)c1, C#Cc1cccc(N[CH]OC(C)=O)c1 + [H], 97.9
- H: CC(=O)OCNc1ccccc1, CC(=O)O[CH]Nc1ccccc1 + [H], 97.3
- carbamoyl: CC(=O)OCNc1cccc(C(N)=O)c1, CC(=O)O[CH]Nc1cccc(C(N)=O)c1 + [H], 97.7
- ethyl: CCc1cccc(NCOC(C)=O)c1, CCc1cccc(N[CH]OC(C)=O)c1 + [H], 97.6
- methylsulfonyl: CC(=O)OCNc1cccc(S(C)(=O)=O)c1, CC(=O)O[CH]Nc1cccc(S(C)(=O)=O)c1 + [H], 97.9
- aminomethyl: CC(=O)OCNc1cccc(CN)c1, CC(=O)O[CH]Nc1cccc(CN)c1 + [H], 97.4
- dimethylamino: CC(=O)OCNc1cccc(N(C)C)c1, CC(=O)O[CH]Nc1cccc(N(C)C)c1 + [H], 97.2
- acetoxy: CC(=O)OCNc1cccc(OC(C)=O)c1, CC(=O)O[CH]Nc1cccc(OC(C)=O)c1 + [H], 98.5
- tert-butyl: CC(=O)OCNc1cccc(C(C)(C)C)c1, CC(=O)O[CH]Nc1cccc(C(C)(C)C)c1 + [H], 97.5
- chloro: CC(=O)OCNc1cccc(Cl)c1, CC(=O)O[CH]Nc1cccc(Cl)c1 + [H], 98.0
- fluoro: CC(=O)OCNc1cccc(F)c1, CC(=O)O[CH]Nc1cccc(F)c1 + [H], 97.7
- cyclopropyl: CC(=O)OCNc1cccc(C2CC2)c1, CC(=O)O[CH]Nc1cccc(C2CC2)c1 + [H], 96.7
- hydroxymethyl: CC(=O)OCNc1cccc(CO)c1, CC(=O)O[CH]Nc1cccc(CO)c1 + [H], 97.6
- mercapto: CC(=O)OCNc1cccc(S)c1, CC(=O)O[CH]Nc1cccc(S)c1 + [H], 97.7
- hydroxy: CC(=O)OCNc1cccc(O)c1, CC(=O)O[CH]Nc1cccc(O)c1 + [H], 97.6
- acetamido: CC(=O)Nc1cccc(NCOC(C)=O)c1, CC(=O)Nc1cccc(N[CH]OC(C)=O)c1 + [H], 97.4
- trifluoromethyl: CC(=O)OCNc1cccc(C(F)(F)F)c1, CC(=O)O[CH]Nc1cccc(C(F)(F)F)c1 + [H], 97.9
- carboxy: CC(=O)OCNc1cccc(C(=O)O)c1, CC(=O)O[CH]Nc1cccc(C(=O)O)c1 + [H], 97.7
- cyano: CC(=O)OCNc1cccc(C#N)c1, CC(=O)O[CH]Nc1cccc(C#N)c1 + [H], 98.0

**Proton affinity**

substituent: molecule, product, proton affinity (kcal/mol)
- bromo: O=C1CC(Br)CN1Br, [OH+]=C1CC(Br)CN1Br, 206.0
- carboxy: O=C(O)C1CC(=O)N(Br)C1, O=C(O)C1CC(=[OH+])N(Br)C1, 208.2
- phenyl: O=C1CC(c2ccccc2)CN1Br, [OH+]=C1CC(c2ccccc2)CN1Br, 211.6
- methylthio: CSC1CC(=O)N(Br)C1, CSC1CC(=[OH+])N(Br)C1, 210.3
- acetyl: CC(=O)C1CC(=O)N(Br)C1, CC(=O)C1CC(=[OH+])N(Br)C1, 210.4
- dimethylamino: CN(C)C1CC(=O)N(Br)C1, CN(C)C1CC(=[OH+])N(Br)C1, 211.5
- fluoro: O=C1CC(F)CN1Br, [OH+]=C1CC(F)CN1Br, 205.9
- hydroxy: O=C1CC(O)CN1Br, OC1CC(=[OH+])N(Br)C1, 209.9
- methoxy: COC1CC(=O)N(Br)C1, COC1CC(=[OH+])N(Br)C1, 211.5
- hydroxymethyl: O=C1CC(CO)CN1Br, OCC1CC(=[OH+])N(Br)C1, 215.2
- amino: NC1CC(=O)N(Br)C1, NC1CC(=[OH+])N(Br)C1, 212.6
- isopropyl: CC(C)C1CC(=O)N(Br)C1, CC(C)C1CC(=[OH+])N(Br)C1, 212.5
- benzyl: O=C1CC(Cc2ccccc2)CN1Br, [OH+]=C1CC(Cc2ccccc2)CN1Br, 215.4
- chloro: O=C1CC(Cl)CN1Br, [OH+]=C1CC(Cl)CN1Br, 205.8
- methoxycarbonyl: COC(=O)C1CC(=O)N(Br)C1, COC(=O)C1CC(=[OH+])N(Br)C1, 210.3
- tert-butyl: CC(C)(C)C1CC(=O)N(Br)C1, CC(C)(C)C1CC(=[OH+])N(Br)C1, 213.3
- cyclopropyl: O=C1CC(C2CC2)CN1Br, [OH+]=C1CC(C2CC2)CN1Br, 212.3
- mercapto: O=C1CC(S)CN1Br, [OH+]=C1CC(S)CN1Br, 207.6
- formyl: O=CC1CC(=O)N(Br)C1, O=CC1CC(=[OH+])N(Br)C1, 207.6
- ethyl: CCC1CC(=O)N(Br)C1, CCC1CC(=[OH+])N(Br)C1, 211.9
- trifluoromethyl: O=C1CC(C(F)(F)F)CN1Br, [OH+]=C1CC(C(F)(F)F)CN1Br, 204.4
- acetamido: CC(=O)NC1CC(=O)N(Br)C1, CC(=O)NC1CC(=[OH+])N(Br)C1, 215.0
- nitro: O=C1CC([N+](=O)[O-])CN1Br, O=[N+]([O-])C1CC(=[OH+])N(Br)C1, 201.7
- ethynyl: C#CC1CC(=O)N(Br)C1, C#CC1CC(=[OH+])N(Br)C1, 208.2
- acetoxy: CC(=O)OC1CC(=O)N(Br)C1, CC(=O)OC1CC(=[OH+])N(Br)C1, 211.0
- vinyl: C=CC1CC(=O)N(Br)C1, C=CC1CC(=[OH+])N(Br)C1, 210.6
- carbamoyl: NC(=O)C1CC(=O)N(Br)C1, NC(=O)C1CC(=[OH+])N(Br)C1, 211.7
- methylsulfonyl: CS(=O)(=O)C1CC(=O)N(Br)C1, CS(=O)(=O)C1CC(=[OH+])N(Br)C1, 206.8
- methyl: CC1CC(=O)N(Br)C1, CC1CC(=[OH+])N(Br)C1, 211.1
- cyano: N#CC1CC(=O)N(Br)C1, N#CC1CC(=[OH+])N(Br)C1, 200.5
- H: O=C1CCCN1Br, [OH+]=C1CCCN1Br, 210.0
- aminomethyl: NCC1CC(=O)N(Br)C1, NCC1CC(=[OH+])N(Br)C1, 214.8

- cyano: N#Cc1cccnc1C(N)=O, N#Cc1ccc[nH+]c1C(N)=O, 213.7
- isopropyl: CC(C)c1cccnc1C(N)=O, CC(C)c1ccc[nH+]c1C(N)=O, 224.4
- acetamido: CC(=O)Nc1cccnc1C(N)=O, CC(=O)Nc1ccc[nH+]c1C(N)=O, 214.2
- carboxy: NC(=O)c1ncccc1C(=O)O, NC(=O)c1[nH+]cccc1C(=O)O, 218.6
- amino: NC(=O)c1ncccc1N, NC(=O)c1[nH+]cccc1N, 220.4
- fluoro: NC(=O)c1ncccc1F, NC(=O)c1[nH+]cccc1F, 220.6
- methoxy: COc1cccnc1C(N)=O, COc1ccc[nH+]c1C(N)=O, 231.8
- bromo: NC(=O)c1ncccc1Br, NC(=O)c1[nH+]cccc1Br, 221.1
- cyclopropyl: NC(=O)c1ncccc1C1CC1, NC(=O)c1[nH+]cccc1C1CC1, 227.0
- dimethylamino: CN(C)c1cccnc1C(N)=O, CN(C)c1ccc[nH+]c1C(N)=O, 231.8
- methyl: Cc1cccnc1C(N)=O, Cc1ccc[nH+]c1C(N)=O, 222.9
- methoxycarbonyl: COC(=O)c1cccnc1C(N)=O, COC(=O)c1ccc[nH+]c1C(N)=O, 224.3
- chloro: NC(=O)c1ncccc1Cl, NC(=O)c1[nH+]cccc1Cl, 221.0
- aminomethyl: NCc1cccnc1C(N)=O, NCc1ccc[nH+]c1C(N)=O, 228.2
- mercapto: NC(=O)c1ncccc1S, NC(=O)c1[nH+]cccc1S, 217.7
- acetyl: CC(=O)c1cccnc1C(N)=O, CC(=O)c1ccc[nH+]c1C(N)=O, 220.8
- vinyl: C=Cc1cccnc1C(N)=O, C=Cc1ccc[nH+]c1C(N)=O, 223.6
- ethyl: CCc1cccnc1C(N)=O, CCc1ccc[nH+]c1C(N)=O, 223.4
- trifluoromethyl: NC(=O)c1ncccc1C(F)(F)F, NC(=O)c1[nH+]cccc1C(F)(F)F, 216.4
- acetoxy: CC(=O)Oc1cccnc1C(N)=O, CC(=O)Oc1ccc[nH+]c1C(N)=O, 222.8
- hydroxymethyl: NC(=O)c1ncccc1CO, NC(=O)c1[nH+]cccc1CO, 221.7
- methylsulfonyl: CS(=O)(=O)c1cccnc1C(N)=O, CS(=O)(=O)c1ccc[nH+]c1C(N)=O, 217.9
- H: NC(=O)c1ccccn1, NC(=O)c1cccc[nH+]1, 219.9
- hydroxy: NC(=O)c1ncccc1O, NC(=O)c1[nH+]cccc1O, 215.0
- methylthio: CSc1cccnc1C(N)=O, CSc1ccc[nH+]c1C(N)=O, 227.6
- tert-butyl: CC(C)(C)c1cccnc1C(N)=O, CC(C)(C)c1ccc[nH+]c1C(N)=O, 224.0
- ethynyl: C#Cc1cccnc1C(N)=O, C#Cc1ccc[nH+]c1C(N)=O, 224.4
- benzyl: NC(=O)c1ncccc1Cc1ccccc1, NC(=O)c1[nH+]cccc1Cc1ccccc1, 226.6
- nitro: NC(=O)c1ncccc1[N+](=O)[O-], NC(=O)c1[nH+]cccc1[N+](=O)[O-], 212.6
- formyl: NC(=O)c1ncccc1C=O, NC(=O)c1[nH+]cccc1C=O, 218.0
- carbamoyl: NC(=O)c1cccnc1C(N)=O, NC(=O)c1ccc[nH+]c1C(N)=O, 221.7
- phenyl: NC(=O)c1ncccc1-c1ccccc1, NC(=O)c1[nH+]cccc1-c1ccccc1, 229.3